Enthalpies of homolysis of CN(C)c1cccc2cc(C(F)(F)F)[nH]c12 (calculated, gas phase, 298.15 K, ±0.6 kcal/mol):

| bond | radicals formed | enthalpy of homolysis (kcal/mol) |
| --- | --- | --- |
| C-H | CN(C)c1cccc2[c]c(C(F)(F)F)[nH]c12 + [H] | 120.7 |
| C-F | CN(C)c1cccc2cc([C](F)F)[nH]c12 + [F] | 118.6 |
| C-C | CN(C)c1cccc2c[c][nH]c12 + F[C](F)F | 116.3 |
| C-H | CN(C)c1cc[c]c2cc(C(F)(F)F)[nH]c12 + [H] | 114.0 |
| C-H | CN(C)c1[c]ccc2cc(C(F)(F)F)[nH]c12 + [H] | 112.9 |
| C-H | CN(C)c1c[c]cc2cc(C(F)(F)F)[nH]c12 + [H] | 112.8 |
| C-N | C[N]C + FC(F)(F)c1cc2ccc[c]c2[nH]1 | 96.0 |
| C-H | [CH2]N(C)c1cccc2cc(C(F)(F)F)[nH]c12 + [H] | 90.8 |
| N-H | CN(C)c1cccc2c1[N]C(C(F)(F)F)=C2 + [H] | 86.3 |
| C-N | [CH3] + C[N]c1cccc2cc(C(F)(F)F)[nH]c12 | 65.4 |